Calculated reaction energies (isolated molecules, 298.15 K, machine-learned potential, ±0.6 kcal/mol):

reaction	type	ΔH (kcal/mol)
CSCCOS(=O)(=O)O → CSC=COS(=O)(=O)O + hydrogen, [H][H]	reverse of the hydrogenation of the C=C bond	31.0
CSCC(Cl)OS(=O)(=O)O → CSC=COS(=O)(=O)O + hydrogen chloride, Cl	reverse of the addition of hydrogen chloride to the C=C bond	15.2
CSC=CO + O=S(=O)(O)O → CSC=COS(=O)(=O)O + water, O	reverse of the hydrolysis of the sulfonate or sulfate	2.8
CSC(Br)C(Br)OS(=O)(=O)O → CSC=COS(=O)(=O)O + bromine, BrBr	reverse of the addition of bromine to the C=C bond	22.5
CS(=O)C=COS(=O)(=O)O + water, O → CSC=COS(=O)(=O)O + hydrogen peroxide, OO	reverse of the oxidation of the sulfur atom with hydrogen peroxide	55.3
CSC(O)COS(=O)(=O)O → CSC=COS(=O)(=O)O + water, O	reverse of the addition of water to the C=C bond	14.2
CSC(Cl)COS(=O)(=O)O → CSC=COS(=O)(=O)O + hydrogen chloride, Cl	reverse of the addition of hydrogen chloride to the C=C bond	12.7
CSCC(Br)OS(=O)(=O)O → CSC=COS(=O)(=O)O + hydrogen bromide, Br	reverse of the addition of hydrogen bromide to the C=C bond	16.6